Computed conformers (isolated molecules, atoms numbered as in the SMILES, hydrogens last, ±0.4 kJ/mol):

C[C@H]1CC[C@H]([C@](C)(CN)c2ccc(S(N)(=O)=O)cc2CN)N1

| conformer | shape | relative energy (kJ/mol) |
| --- | --- | --- |
| 1 | C4-C5-C6-C7 -70°; C5-C6-C8-N9 -169°; C6-C8-N9-H37 -54°; C5-C6-C10-C11 -110°; C12-C13-S14-N15 93°; hydrogen bond N21-H···N9 2.17 Å | 0.00 |
| 2 | C4-C5-C6-C7 -69°; C5-C6-C8-N9 -166°; C6-C8-N9-H37 -47°; C5-C6-C10-C11 -109°; C12-C13-S14-N15 -90°; hydrogen bond N21-H···N9 2.23 Å | 4.70 |
| 3 | C4-C5-C6-C7 -69°; C5-C6-C8-N9 -171°; C6-C8-N9-H37 -80°; C5-C6-C10-C11 -107°; C12-C13-S14-N15 -89° | 11.49 |
| 4 | C4-C5-C6-C7 -69°; C5-C6-C8-N9 -176°; C6-C8-N9-H37 -174°; C5-C6-C10-C11 -111°; C12-C13-S14-N15 -89° | 16.05 |
| 5 | C4-C5-C6-C7 -67°; C5-C6-C8-N9 80°; C6-C8-N9-H37 -175°; C5-C6-C10-C11 -111°; C12-C13-S14-N15 -98°; hydrogen bond N9-H···N22 2.28 Å | 16.13 |

C[C@H]1CC[C@H]([C@@](C)(CN)c2ccc(S(N)(=O)=O)cc2CN)N1

| conformer | shape | relative energy (kJ/mol) |
| --- | --- | --- |
| 1 | C4-C5-C6-C7 -48°; C5-C6-C8-N9 177°; C6-C8-N9-H37 171°; C5-C6-C10-C11 131°; C12-C13-S14-N15 -104°; hydrogen bond N21-H···N22 2.17 Å | 0.00 |
| 2 | C4-C5-C6-C7 177°; C5-C6-C8-N9 -175°; C6-C8-N9-H37 -48°; C5-C6-C10-C11 -106°; C12-C13-S14-N15 -91° | 5.45 |
| 3 | C4-C5-C6-C7 65°; C5-C6-C8-N9 178°; C6-C8-N9-H37 -60°; C5-C6-C10-C11 -78°; C12-C13-S14-N15 -79° | 8.72 |
| 4 | C4-C5-C6-C7 63°; C5-C6-C8-N9 180°; C6-C8-N9-H37 168°; C5-C6-C10-C11 -87°; C12-C13-S14-N15 -89° | 12.37 |
| 5 | C4-C5-C6-C7 -67°; C5-C6-C8-N9 58°; C6-C8-N9-H37 66°; C5-C6-C10-C11 -8°; C12-C13-S14-N15 -90° | 13.65 |

C[C@H]1CC[C@@H]([C@](C)(CN)c2ccc(S(N)(=O)=O)cc2CN)N1

| conformer | shape | relative energy (kJ/mol) |
| --- | --- | --- |
| 1 | C4-C5-C6-C7 -52°; C5-C6-C8-N9 -178°; C6-C8-N9-H37 95°; C5-C6-C10-C11 -99°; C12-C13-S14-N15 -86°; hydrogen bond N9-H···N21 2.21 Å | 0.00 |
| 2 | C4-C5-C6-C7 -65°; C5-C6-C8-N9 179°; C6-C8-N9-H37 40°; C5-C6-C10-C11 -99°; C12-C13-S14-N15 -96°; hydrogen bond N21-H···N9 2.29 Å | 3.14 |
| 3 | C4-C5-C6-C7 57°; C5-C6-C8-N9 -171°; C6-C8-N9-H37 -175°; C5-C6-C10-C11 -105°; C12-C13-S14-N15 89° | 3.95 |
| 4 | C4-C5-C6-C7 -69°; C5-C6-C8-N9 51°; C6-C8-N9-H37 69°; C5-C6-C10-C11 20°; C12-C13-S14-N15 -85° | 6.57 |
| 5 | C4-C5-C6-C7 54°; C5-C6-C8-N9 -168°; C6-C8-N9-H37 -62°; C5-C6-C10-C11 -122°; C12-C13-S14-N15 -89° | 8.24 |

CC(C)[C@H]1[C@@H]2[C@@H](Cc3ccccc3)[C@H]12

| conformer | shape | relative energy (kJ/mol) |
| --- | --- | --- |
| 1 | C1-C2-C4-C5 -154°; C5-C6-C7-C8 36°; C6-C7-C8-C9 -89° | 0.00 |
| 2 | C1-C2-C4-C5 -154°; C5-C6-C7-C8 159°; C6-C7-C8-C9 -88° | 1.66 |
| 3 | C1-C2-C4-C5 -153°; C5-C6-C7-C8 162°; C6-C7-C8-C9 144° | 1.81 |
| 4 | C1-C2-C4-C5 82°; C5-C6-C7-C8 35°; C6-C7-C8-C9 -89° | 3.93 |
| 5 | C1-C2-C4-C5 84°; C5-C6-C7-C8 -87°; C6-C7-C8-C9 -90° | 6.09 |

CC(=O)Oc1cccnc1C=O

| conformer | shape | relative energy (kJ/mol) |
| --- | --- | --- |
| 1 | C1-C2-O4-C5 -168°; C2-O4-C5-C6 -114°; N9-C10-C11-O12 -178° | 0.00 |
| 2 | C1-C2-O4-C5 -179°; C2-O4-C5-C6 92°; N9-C10-C11-O12 1° | 22.88 |
| 3 | C1-C2-O4-C5 7°; C2-O4-C5-C6 -106°; N9-C10-C11-O12 164° | 25.21 |

C=C(CO/C=C\C(F)(F)F)C(=O)OC

| conformer | shape | relative energy (kJ/mol) |
| --- | --- | --- |
| 1 | C1-C2-C3-O4 -5°; C2-C3-O4-C5 -83°; C3-O4-C5-C6 166°; C5-C6-C7-F8 63°; C1-C2-C11-O12 -178° | 0.00 |
| 2 | C1-C2-C3-O4 0°; C2-C3-O4-C5 178°; C3-O4-C5-C6 -177°; C5-C6-C7-F8 142°; C1-C2-C11-O12 -179° | 3.18 |
| 3 | C1-C2-C3-O4 0°; C2-C3-O4-C5 177°; C3-O4-C5-C6 177°; C5-C6-C7-F8 125°; C1-C2-C11-O12 0° | 6.49 |